Enthalpies of isomers, calculated (isolated molecules, 298.15 K)

C13H16ClN3O5 (±0.3 kcal/mol)

isomer: enthalpy above the lowest of these (kcal/mol)
O=C(O)C[C@@H](NC(=O)N[C@H]1CCCO1)Oc1cnccc1Cl: 0.0
O=C(O)C[C@@H](NC(=O)N[C@@H]1CCCO1)Oc1cnccc1Cl: 0.3

C9H12BrN (±0.5 kcal/mol)

CC(C)(C)c1ccc(Br)nc1: 6.1
CCc1cccc(CN)c1Br: 6.1
N[C@@H](Br)CCc1ccccc1: 0.0
CC(C)c1c(N)cccc1Br: 4.5
CC(C)(C)c1ccnc(Br)c1: 5.1
CC(C)(C)c1cc(Br)ccn1: 4.2
CCCNc1cccc(Br)c1: 8.9
CC(C)(C)c1cnccc1Br: 11.1

C4H7BrClN (±0.17 kcal/mol)

CN(/C=C/Br)CCl: 0.0
CN(/C=C\Br)CCl: 3.1

C14H11FS (±0.7 kcal/mol)

Fc1ccc(C=C=CCc2cccs2)cc1: 6.2
Fc1ccc(C2=C[C@@H](c3cccs3)C2)cc1: 0.0

C5H8O3 (±0.18 kcal/mol)

CO/C=C\CC(=O)O: 0.9
CO/C=C/CC(=O)O: 0.0

C3HN5O2 (±0.5 kcal/mol)

N#CNC(=O)c1nnno1: 0.0
N#Cc1nn[nH]c1[N+](=O)[O-]: 42.3

C11H19N2OPS (±0.3 kcal/mol)

C[P@@](CS)[C@@H]1CC[C@]2(C#N)COCN[C@H]2C1: 4.3
C[P@@](CS)[C@@H]1CC[C@@]2(C#N)COCN[C@@H]2C1: 0.0
C[P@@](CS)[C@H]1CC[C@@]2(C#N)COCN[C@@H]2C1: 3.5
C[P@@](CS)[C@@H]1CC[C@]2(C#N)COCN[C@@H]2C1: 6.6

C10H11NO4 (±0.2 kcal/mol)

COc1ccc([C@@H](O)/C=C\[N+](=O)[O-])cc1: 2.5
COc1ccc([C@@H](O)/C=C/[N+](=O)[O-])cc1: 0.0